Conformers (calculated, isolated molecules, atoms numbered as in the SMILES, hydrogens last, ±0.004 eV)

**C=CCCC(=O)O[C@H](C)Cc1ccco1**

{"conformer": "1", "shape": "C1-C2-C3-C4 -114°; C2-C3-C4-C5 60°; C3-C4-C5-O6 -113°; C4-C5-O7-C8 -176°; C5-O7-C8-C9 -79°", "energy_above_the_lowest_ev": 0.000}
{"conformer": "2", "shape": "C1-C2-C3-C4 109°; C2-C3-C4-C5 -69°; C3-C4-C5-O6 -43°; C4-C5-O7-C8 179°; C5-O7-C8-C9 -158°", "energy_above_the_lowest_ev": 0.014}
{"conformer": "3", "shape": "C1-C2-C3-C4 -118°; C2-C3-C4-C5 59°; C3-C4-C5-O6 -126°; C4-C5-O7-C8 -179°; C5-O7-C8-C9 -158°", "energy_above_the_lowest_ev": 0.035}
{"conformer": "4", "shape": "C1-C2-C3-C4 -118°; C2-C3-C4-C5 -176°; C3-C4-C5-O6 -99°; C4-C5-O7-C8 -169°; C5-O7-C8-C9 -92°", "energy_above_the_lowest_ev": 0.039}
{"conformer": "5", "shape": "C1-C2-C3-C4 -119°; C2-C3-C4-C5 -178°; C3-C4-C5-O6 1°; C4-C5-O7-C8 179°; C5-O7-C8-C9 -157°", "energy_above_the_lowest_ev": 0.042}

**COC(=O)c1c(S)cccc1S(C)(=O)=O**

{"conformer": "1", "shape": "C1-O2-C3-O4 6°; O2-C3-C5-C6 -72°; C5-C6-S7-H19 38°; C10-C11-S12-C13 -99°", "energy_above_the_lowest_ev": 0.000}
{"conformer": "2", "shape": "C1-O2-C3-O4 -6°; O2-C3-C5-C6 82°; C5-C6-S7-H19 35°; C10-C11-S12-C13 101°", "energy_above_the_lowest_ev": 0.019}

**CO[C@H](OC(=O)c1ccc(/C=N/c2ccnnc2)cn1)C(C)=O**

{"conformer": "1", "shape": "C1-O2-C3-O4 -68°; O2-C3-O4-C5 160°; C3-O4-C5-O6 -4°; O4-C5-C7-C8 -169°; C9-C10-C11-N12 2°", "energy_above_the_lowest_ev": 0.000}
{"conformer": "2", "shape": "C1-O2-C3-O4 -67°; O2-C3-O4-C5 161°; C3-O4-C5-O6 -4°; O4-C5-C7-C8 -169°; C9-C10-C11-N12 -178°", "energy_above_the_lowest_ev": 0.026}
{"conformer": "3", "shape": "C1-O2-C3-O4 -66°; O2-C3-O4-C5 -74°; C3-O4-C5-O6 -3°; O4-C5-C7-C8 172°; C9-C10-C11-N12 177°", "energy_above_the_lowest_ev": 0.036}
{"conformer": "4", "shape": "C1-O2-C3-O4 60°; O2-C3-O4-C5 170°; C3-O4-C5-O6 -4°; O4-C5-C7-C8 -177°; C9-C10-C11-N12 180°", "energy_above_the_lowest_ev": 0.045}
{"conformer": "5", "shape": "C1-O2-C3-O4 -71°; O2-C3-O4-C5 161°; C3-O4-C5-O6 -7°; O4-C5-C7-C8 -17°; C9-C10-C11-N12 -177°", "energy_above_the_lowest_ev": 0.075}

**C=C(/C=C/CCl)C(=O)OC**

{"conformer": "1", "shape": "C1-C2-C3-C4 -177°; C3-C4-C5-Cl6 -116°; C1-C2-C7-O8 -164°; C2-C7-O9-C10 -178°", "energy_above_the_lowest_ev": 0.000}
{"conformer": "2", "shape": "C1-C2-C3-C4 -32°; C3-C4-C5-Cl6 -117°; C1-C2-C7-O8 -174°; C2-C7-O9-C10 -179°", "energy_above_the_lowest_ev": 0.014}
{"conformer": "3", "shape": "C1-C2-C3-C4 -30°; C3-C4-C5-Cl6 121°; C1-C2-C7-O8 -170°; C2-C7-O9-C10 -179°", "energy_above_the_lowest_ev": 0.022}
{"conformer": "4", "shape": "C1-C2-C3-C4 -37°; C3-C4-C5-Cl6 -117°; C1-C2-C7-O8 4°; C2-C7-O9-C10 179°", "energy_above_the_lowest_ev": 0.030}

**C=C(/C=C\CCl)C(=O)OC**

{"conformer": "1", "shape": "C1-C2-C3-C4 42°; C3-C4-C5-Cl6 -102°; C1-C2-C7-O8 173°; C2-C7-O9-C10 179°", "energy_above_the_lowest_ev": 0.000}
{"conformer": "2", "shape": "C1-C2-C3-C4 45°; C3-C4-C5-Cl6 -103°; C1-C2-C7-O8 -3°; C2-C7-O9-C10 -180°", "energy_above_the_lowest_ev": 0.007}
{"conformer": "3", "shape": "C1-C2-C3-C4 -46°; C3-C4-C5-Cl6 -129°; C1-C2-C7-O8 4°; C2-C7-O9-C10 179°", "energy_above_the_lowest_ev": 0.043}
{"conformer": "4", "shape": "C1-C2-C3-C4 -42°; C3-C4-C5-Cl6 -133°; C1-C2-C7-O8 -169°; C2-C7-O9-C10 -179°", "energy_above_the_lowest_ev": 0.043}

**O=[N+]([O-])c1ccccc1/N=C/[C@H]1CCCC[C@H]1OC1CCCCC1**

{"conformer": "1", "shape": "O1-N2-C4-C5 -42°; C8-C9-N10-C11 -46°; N10-C11-C12-C13 -121°; C16-C17-O18-C19 -114°; C17-O18-C19-C20 -160°; C11 on C12 equatorial; O18 on C17 axial; O18 on C19 equatorial", "energy_above_the_lowest_ev": 0.000}
{"conformer": "2", "shape": "O1-N2-C4-C5 -142°; C8-C9-N10-C11 -118°; N10-C11-C12-C13 148°; C16-C17-O18-C19 -123°; C17-O18-C19-C20 -162°; C11 on C12 equatorial; O18 on C17 axial; O18 on C19 equatorial", "energy_above_the_lowest_ev": 0.041}
{"conformer": "3", "shape": "O1-N2-C4-C5 -157°; C8-C9-N10-C11 -77°; N10-C11-C12-C13 12°; C16-C17-O18-C19 -175°; C17-O18-C19-C20 -175°; C11 on C12 equatorial; O18 on C17 axial; O18 on C19 equatorial", "energy_above_the_lowest_ev": 0.049}
{"conformer": "4", "shape": "O1-N2-C4-C5 -140°; C8-C9-N10-C11 -124°; N10-C11-C12-C13 136°; C16-C17-O18-C19 -108°; C17-O18-C19-C20 59°; C11 on C12 equatorial; O18 on C17 axial; O18 on C19 equatorial", "energy_above_the_lowest_ev": 0.097}
{"conformer": "5", "shape": "O1-N2-C4-C5 136°; C8-C9-N10-C11 124°; N10-C11-C12-C13 120°; C16-C17-O18-C19 -109°; C17-O18-C19-C20 -163°", "energy_above_the_lowest_ev": 0.174}